Conformers of N#CCO[SiH2]c1ccncc1 (computed, gas phase, atoms numbered as in the SMILES, hydrogens last, ±0.004 eV)

conformer	shape	energy above the lowest (eV)
1	C2-C3-O4-Si5 -55°; C3-O4-Si5-C6 -43°; O4-Si5-C6-C7 95°	0.000
2	C2-C3-O4-Si5 103°; C3-O4-Si5-C6 -55°; O4-Si5-C6-C7 134°	0.029
3	C2-C3-O4-Si5 -64°; C3-O4-Si5-C6 108°; O4-Si5-C6-C7 109°	0.037
4	C2-C3-O4-Si5 -69°; C3-O4-Si5-C6 -163°; O4-Si5-C6-C7 36°	0.051
5	C2-C3-O4-Si5 -76°; C3-O4-Si5-C6 172°; O4-Si5-C6-C7 128°	0.061